## Conformers (computed, isolated molecules, atoms numbered as in the SMILES, hydrogens last, machine-learned potential, ±0.4 kJ/mol)

### C#C[C@H]1CS[C@H]2C[C@@H](S(N)(=O)=O)CCCO[C@@]12Cl

conformer	shape	ΔE (kJ/mol)
1	C7-C8-S9-N10 -61°; C8-S9-N10-H27 116°	0.0
2	C7-C8-S9-N10 62°; C8-S9-N10-H27 -113°	0.7
3	C7-C8-S9-N10 -172°; C8-S9-N10-H27 117°	2.2
4	C7-C8-S9-N10 -62°; C8-S9-N10-H27 -118°	3.7
5	C7-C8-S9-N10 60°; C8-S9-N10-H27 -110°	8.0

### Fc1ccc(C[C@H](Br)C2CCC2)cc1

conformer	shape	ΔE (kJ/mol)
1	C4-C5-C6-C7 -77°; C5-C6-C7-Br8 -67°; C6-C7-C9-C10 -69°	0.0
2	C4-C5-C6-C7 69°; C5-C6-C7-Br8 -175°; C6-C7-C9-C10 180°	0.6
3	C4-C5-C6-C7 -90°; C5-C6-C7-Br8 66°; C6-C7-C9-C10 -172°	0.6
4	C4-C5-C6-C7 -109°; C5-C6-C7-Br8 -171°; C6-C7-C9-C10 -178°	0.8

### CP(C)C[Si](C)(C)c1nnc(CO)[nH]1

conformer	shape	ΔE (kJ/mol)
1	C1-P2-C4-Si5 170°; P2-C4-Si5-C6 -177°; C4-Si5-C8-N9 -144°; N10-C11-C12-O13 110°; C11-C12-O13-H31 -63°	0.0
2	C1-P2-C4-Si5 -91°; P2-C4-Si5-C6 -77°; C4-Si5-C8-N9 103°; N10-C11-C12-O13 -136°; C11-C12-O13-H31 67°	3.6
3	C1-P2-C4-Si5 -168°; P2-C4-Si5-C6 -157°; C4-Si5-C8-N9 -103°; N10-C11-C12-O13 -121°; C11-C12-O13-H31 64°	4.2

### C[C@](N)(C/C=C/c1ccccc1)c1cnno1

conformer	shape	ΔE (kJ/mol)
1	C1-C2-N3-H21 -177°; C1-C2-C4-C5 -176°; C2-C4-C5-C6 -106°; C5-C6-C7-C8 -11°; C1-C2-C13-C14 -120°	0.0
2	C1-C2-N3-H21 177°; C1-C2-C4-C5 -62°; C2-C4-C5-C6 -98°; C5-C6-C7-C8 -155°; C1-C2-C13-C14 0°	3.0
3	C1-C2-N3-H21 -177°; C1-C2-C4-C5 180°; C2-C4-C5-C6 -105°; C5-C6-C7-C8 -18°; C1-C2-C13-C14 16°	3.6
4	C1-C2-N3-H21 175°; C1-C2-C4-C5 56°; C2-C4-C5-C6 -123°; C5-C6-C7-C8 -172°; C1-C2-C13-C14 -120°	6.4
5	C1-C2-N3-H21 174°; C1-C2-C4-C5 57°; C2-C4-C5-C6 -124°; C5-C6-C7-C8 -171°; C1-C2-C13-C14 120°	6.4

### C[C@](O)([C@@H]1CCO1)S(N)(=O)=O

conformer	shape	ΔE (kJ/mol)
1	C1-C2-O3-H15 55°; C1-C2-C4-C5 -52°; C1-C2-S8-N9 -173°; C2-S8-N9-H21 -51°; hydrogen bond N9-H···O7 2.02 Å	0.0
2	C1-C2-O3-H15 -158°; C1-C2-C4-C5 -98°; C1-C2-S8-N9 -69°; C2-S8-N9-H21 75°; hydrogen bond O3-H···O7 1.99 Å	5.3
3	C1-C2-O3-H15 165°; C1-C2-C4-C5 -53°; C1-C2-S8-N9 -163°; C2-S8-N9-H21 146°; hydrogen bond N9-H···O7 2.27 Å	6.4
4	C1-C2-O3-H15 -159°; C1-C2-C4-C5 -96°; C1-C2-S8-N9 -65°; C2-S8-N9-H21 -95°; hydrogen bond O3-H···O7 2.00 Å	8.0

### CC(=O)COC(=O)CCC(=O)O

conformer	shape	ΔE (kJ/mol)
1	C1-C2-C4-O5 -12°; C2-C4-O5-C6 -78°; C4-O5-C6-O7 1°; O5-C6-C8-C9 -163°; C6-C8-C9-C10 66°	0.0
2	C1-C2-C4-O5 173°; C2-C4-O5-C6 -72°; C4-O5-C6-O7 -6°; O5-C6-C8-C9 167°; C6-C8-C9-C10 -67°	1.5
3	C1-C2-C4-O5 -5°; C2-C4-O5-C6 -79°; C4-O5-C6-O7 3°; O5-C6-C8-C9 162°; C6-C8-C9-C10 -66°	5.3
4	C1-C2-C4-O5 175°; C2-C4-O5-C6 -72°; C4-O5-C6-O7 -7°; O5-C6-C8-C9 -173°; C6-C8-C9-C10 -175°	6.2
5	C1-C2-C4-O5 172°; C2-C4-O5-C6 -71°; C4-O5-C6-O7 -9°; O5-C6-C8-C9 -85°; C6-C8-C9-C10 179°	7.5